One bond to hydrogen stretched or pressed, calculated positions (Å) and forces (eV/Å, ±0.009). Atoms in the order of the SMILES, hydrogens last

molecule,bond,relaxed length (Å),length (Å),"force on H, away from its neighbour (eV/Å)",energy above the relaxed shape (eV)
CCCCCF,C1–H7,1.09,1.42,-4.44,0.98
C#CCCC(=O)C(=O)OC,C10–H17,1.08,1.00,3.92,0.16
C=COCCl,C1–H6,1.08,1.40,-4.90,1.07
CC(=O)C[C@@H]1CC[C@H]1[S@@](C)=O,C10–H24,1.09,0.95,6.43,0.37
C[S@@](=O)[C@H](O)/C=C\C(=O)c1ccco1,C6–H20,1.08,1.19,-2.80,0.17
C=C[C@@H](CO)N=O,C1–H8,1.08,1.18,-2.80,0.17
C=C(C)/C=N/C(=O)CCCl,C3–H13,1.08,1.30,-4.01,0.53
COc1ccc(/C=C/C2CC2)cc1,C1–H14,1.08,1.00,3.67,0.15

CCCCCF

atom,x (Å),y (Å),z (Å),Fx (eV/Å),Fy (eV/Å),Fz (eV/Å)
C1,1.54,-1.17,-1.66,0.96,2.92,-1.61
C2,1.07,-0.84,-0.25,0.09,0.35,-0.20
C3,-0.11,0.12,-0.24,-0.04,0.00,0.03
C4,-0.58,0.45,1.17,0.02,0.00,-0.01
C5,-1.75,1.40,1.19,-0.02,0.00,-0.01
F6,-2.85,0.82,0.57,0.00,0.00,0.00
H7,1.92,0.00,-2.36,-1.21,-3.68,2.16
H8,2.39,-1.85,-1.65,0.11,0.26,-0.14
H9,0.74,-1.65,-2.23,0.05,0.26,-0.16
H10,1.90,-0.40,0.31,0.00,-0.01,0.01
H11,0.80,-1.75,0.27,0.01,-0.07,-0.08
H12,0.17,1.04,-0.75,0.02,-0.02,-0.01
H13,-0.94,-0.31,-0.80,0.01,0.00,0.00
H14,-0.87,-0.46,1.69,0.00,-0.01,0.02
H15,0.23,0.91,1.74,-0.01,0.00,-0.01
H16,-1.53,2.32,0.64,0.00,0.00,0.00
H17,-2.05,1.65,2.21,0.01,0.00,0.00

C#CCCC(=O)C(=O)OC

atom,x (Å),y (Å),z (Å),Fx (eV/Å),Fy (eV/Å),Fz (eV/Å)
C1,-1.34,4.31,0.04,0.00,-0.01,0.01
C2,-1.46,3.12,0.23,-0.01,0.00,-0.01
C3,-1.57,1.68,0.44,0.03,0.01,-0.02
C4,-0.30,0.96,0.00,0.01,0.01,0.01
C5,-0.41,-0.53,0.23,0.03,0.01,-0.02
O6,-1.38,-1.07,0.69,-0.03,-0.01,0.01
C7,0.83,-1.33,-0.19,-0.02,-0.06,0.02
O8,1.81,-0.81,-0.66,0.02,0.02,-0.01
O9,0.68,-2.63,0.04,-0.01,0.10,-0.01
C10,1.82,-3.42,-0.33,0.97,3.52,-0.85
H11,-1.25,5.35,-0.12,0.00,0.00,0.00
H12,-2.42,1.30,-0.10,-0.01,0.00,0.00
H13,-1.76,1.48,1.50,-0.01,0.00,0.02
H14,-0.08,1.13,-1.05,0.00,0.00,0.00
H15,0.58,1.32,0.54,-0.01,-0.01,0.00
H16,2.02,-3.31,-1.39,0.02,0.05,0.00
H17,1.57,-4.36,-0.11,-0.99,-3.69,0.87
H18,2.69,-3.11,0.23,0.02,0.06,-0.02

C=COCCl

atom,x (Å),y (Å),z (Å),Fx (eV/Å),Fy (eV/Å),Fz (eV/Å)
C1,-0.94,-1.11,-0.03,-2.84,-3.01,-1.20
C2,-0.50,-0.28,-0.97,-0.28,-0.26,-0.21
O3,0.39,0.75,-0.82,0.03,0.01,0.07
C4,0.81,1.04,0.46,0.01,-0.01,0.01
Cl5,2.03,-0.12,1.07,-0.01,0.01,0.01
H6,-1.86,-2.10,-0.41,3.23,3.45,1.30
H7,-0.61,-1.09,1.00,-0.16,-0.22,0.03
H8,-0.81,-0.35,-2.00,0.01,0.01,0.00
H9,-0.02,1.03,1.17,0.00,0.01,0.00
H10,1.30,2.00,0.43,0.00,0.01,0.00

CC(=O)C[C@@H]1CC[C@H]1[S@@](C)=O

atom,x (Å),y (Å),z (Å),Fx (eV/Å),Fy (eV/Å),Fz (eV/Å)
C1,-2.27,0.23,2.11,-0.03,0.00,0.03
C2,-1.94,1.04,0.88,-0.02,0.00,-0.05
O3,-2.68,1.10,-0.07,0.02,0.00,0.03
C4,-0.59,1.73,0.85,0.00,0.01,-0.01
C5,0.51,0.72,0.55,0.01,0.00,-0.01
C6,1.88,1.23,0.04,-0.01,0.01,-0.02
C7,1.92,0.04,-0.94,-0.01,-0.01,0.03
C8,0.39,-0.10,-0.75,0.03,-0.01,-0.02
S9,-0.27,-1.76,-0.51,-0.12,0.02,0.06
C10,0.15,-2.38,-2.13,-6.07,-0.67,0.79
O11,0.64,-2.43,0.46,0.03,-0.01,-0.01
H12,-2.31,0.89,2.98,0.00,-0.01,-0.01
H13,-1.49,-0.51,2.29,0.01,-0.01,0.00
H14,-3.23,-0.27,1.97,0.02,0.01,0.00
H15,-0.39,2.22,1.81,0.00,0.00,0.00
H16,-0.62,2.49,0.07,0.00,-0.01,0.00
H17,0.66,0.04,1.38,0.00,-0.01,0.01
H18,1.77,2.18,-0.48,0.00,-0.01,0.01
H19,2.68,1.31,0.77,0.00,0.00,0.01
H20,2.42,-0.82,-0.50,-0.01,0.01,-0.01
H21,2.28,0.22,-1.95,0.01,0.00,-0.02
H22,-0.21,0.40,-1.51,-0.01,0.01,-0.01
H23,-0.12,-3.43,-2.15,-0.10,0.02,0.01
H24,1.09,-2.29,-2.27,6.33,0.69,-0.87
H25,-0.41,-1.83,-2.89,-0.07,-0.03,0.04

C[S@@](=O)[C@H](O)/C=C\C(=O)c1ccco1

atom,x (Å),y (Å),z (Å),Fx (eV/Å),Fy (eV/Å),Fz (eV/Å)
C1,-2.49,-1.18,-2.18,-0.01,-0.01,0.02
S2,-1.67,0.42,-2.11,0.04,-0.01,-0.01
O3,-2.58,1.37,-2.83,-0.01,0.01,-0.01
C4,-2.11,0.79,-0.32,-0.11,0.13,-0.01
O5,-3.36,1.40,-0.36,0.02,-0.07,0.04
C6,-1.06,1.68,0.26,-0.70,2.46,0.37
C7,0.18,1.31,0.61,0.00,0.10,0.02
C8,0.67,-0.07,0.45,-0.06,-0.02,-0.02
O9,0.03,-0.93,-0.15,0.02,-0.01,0.01
C10,1.97,-0.41,1.03,0.00,0.02,0.00
C11,2.67,-1.58,1.03,-0.02,-0.03,-0.01
C12,3.86,-1.33,1.76,0.01,0.03,0.01
C13,3.80,-0.02,2.14,-0.01,0.02,0.00
O14,2.66,0.55,1.71,0.02,-0.01,0.01
H15,-3.50,-1.06,-1.81,0.01,-0.01,0.00
H16,-1.91,-1.88,-1.58,-0.01,0.02,-0.01
H17,-2.49,-1.48,-3.23,0.00,0.00,0.00
H18,-2.16,-0.17,0.19,0.01,0.02,0.01
H19,-3.47,1.72,-1.29,0.00,0.02,-0.03
H20,-1.40,2.81,0.41,0.79,-2.66,-0.38
H21,0.85,2.03,1.05,0.01,0.00,0.00
H22,2.35,-2.49,0.57,0.00,0.01,0.01
H23,4.66,-2.01,1.97,0.01,-0.01,0.00
H24,4.46,0.61,2.70,0.00,-0.01,-0.01

C=C[C@@H](CO)N=O

atom,x (Å),y (Å),z (Å),Fx (eV/Å),Fy (eV/Å),Fz (eV/Å)
C1,1.56,-0.74,-1.63,1.57,-1.97,-0.64
C2,0.99,-0.68,-0.43,0.05,-0.11,0.02
C3,0.06,0.41,0.00,0.03,0.00,-0.02
C4,-1.30,-0.11,0.42,0.02,-0.01,-0.01
O5,-2.21,0.92,0.74,-0.03,0.01,-0.02
N6,0.78,1.16,1.09,-0.02,-0.01,0.03
O7,0.25,1.09,2.17,0.01,0.01,-0.03
H8,2.27,-1.64,-1.93,-1.69,2.12,0.70
H9,1.38,0.03,-2.38,0.06,-0.06,-0.05
H10,1.18,-1.46,0.30,-0.01,0.02,-0.01
H11,-0.04,1.15,-0.80,-0.01,0.01,0.00
H12,-1.18,-0.81,1.25,0.00,-0.01,0.01
H13,-1.73,-0.65,-0.42,-0.01,0.00,0.00
H14,-1.96,1.26,1.61,0.01,0.01,0.02

C=C(C)/C=N/C(=O)CCCl

atom,x (Å),y (Å),z (Å),Fx (eV/Å),Fy (eV/Å),Fz (eV/Å)
C1,-1.41,-2.33,1.57,-0.01,0.03,0.03
C2,-0.55,-1.82,0.68,-0.13,-0.23,0.03
C3,-0.06,-2.56,-0.53,-1.46,-3.07,-0.16
C4,-0.04,-0.47,0.91,-0.01,-0.03,-0.01
N5,0.77,0.09,0.10,0.03,0.01,-0.03
C6,1.23,1.37,0.46,0.02,0.01,-0.02
O7,1.73,1.62,1.54,0.00,0.00,0.01
C8,1.14,2.39,-0.65,-0.01,0.00,-0.01
C9,-0.18,2.33,-1.39,0.00,0.00,-0.01
Cl10,-1.54,2.66,-0.27,-0.01,0.00,0.01
H11,-1.82,-3.32,1.45,0.01,0.01,-0.01
H12,-1.73,-1.75,2.43,0.00,0.01,-0.01
H13,-0.61,-3.74,-0.60,1.69,3.63,0.20
H14,1.02,-2.67,-0.51,-0.04,-0.19,0.00
H15,-0.30,-2.00,-1.44,-0.10,-0.17,-0.03
H16,-0.39,0.04,1.81,-0.01,-0.01,0.00
H17,1.93,2.16,-1.37,0.00,0.00,0.01
H18,1.32,3.37,-0.23,0.00,0.00,0.00
H19,-0.23,3.08,-2.17,0.00,0.00,0.00
H20,-0.36,1.35,-1.81,0.00,0.00,0.00

COc1ccc(/C=C/C2CC2)cc1

atom,x (Å),y (Å),z (Å),Fx (eV/Å),Fy (eV/Å),Fz (eV/Å)
C1,0.82,-2.02,-4.62,-0.97,2.62,-2.02
O2,1.38,-0.81,-4.14,0.02,0.10,0.01
C3,1.01,-0.41,-2.89,0.02,0.01,-0.03
C4,1.56,0.79,-2.45,0.01,-0.02,-0.04
C5,1.24,1.27,-1.19,-0.01,0.02,0.04
C6,0.38,0.57,-0.34,0.01,-0.03,-0.02
C7,0.09,1.13,0.99,-0.01,0.00,0.01
C8,-0.54,0.50,2.00,0.00,0.02,0.00
C9,-0.81,1.12,3.31,0.00,-0.01,0.02
C10,-2.07,0.75,4.04,0.00,0.01,0.00
C11,-0.75,0.26,4.55,0.00,0.00,-0.02
C12,-0.16,-0.62,-0.80,0.00,0.02,0.00
C13,0.15,-1.12,-2.07,-0.02,-0.01,0.02
H14,1.09,-2.79,-4.05,1.00,-2.82,2.12
H15,1.21,-2.15,-5.62,-0.03,0.05,-0.03
H16,-0.27,-1.96,-4.66,-0.03,0.05,-0.07
H17,2.22,1.33,-3.11,-0.01,0.00,0.00
H18,1.67,2.21,-0.86,0.00,0.00,0.00
H19,0.43,2.14,1.15,0.00,0.00,0.00
H20,-0.88,-0.52,1.88,0.00,-0.01,0.00
H21,-0.47,2.14,3.42,0.00,0.00,0.00
H22,-2.58,1.53,4.59,0.00,0.00,0.00
H23,-2.73,0.04,3.56,0.00,0.00,0.00
H24,-0.36,0.70,5.44,0.00,0.00,0.00
H25,-0.52,-0.79,4.41,0.00,0.01,0.00
H26,-0.85,-1.18,-0.18,0.01,0.00,0.00
H27,-0.30,-2.05,-2.39,0.00,0.00,0.00